Conformers, computed (gas phase, atoms numbered as in the SMILES, hydrogens last, ±0.1 kcal/mol)

**O=C(O)CC[C@@H](Cl)CO**

| conformer | shape | energy above the lowest (kcal/mol) |
| --- | --- | --- |
| 1 | O1-C2-O3-H10 0°; O1-C2-C4-C5 7°; C2-C4-C5-C6 68°; C4-C5-C6-Cl7 63°; C5-C6-C8-O9 178° | 0.00 |
| 2 | O1-C2-O3-H10 -1°; O1-C2-C4-C5 -13°; C2-C4-C5-C6 -85°; C4-C5-C6-Cl7 -65°; C5-C6-C8-O9 174° | 1.37 |
| 3 | O1-C2-O3-H10 0°; O1-C2-C4-C5 1°; C2-C4-C5-C6 177°; C4-C5-C6-Cl7 -63°; C5-C6-C8-O9 173° | 1.66 |
| 4 | O1-C2-O3-H10 -1°; O1-C2-C4-C5 -150°; C2-C4-C5-C6 62°; C4-C5-C6-Cl7 62°; C5-C6-C8-O9 -58° | 1.87 |
| 5 | O1-C2-O3-H10 0°; O1-C2-C4-C5 3°; C2-C4-C5-C6 177°; C4-C5-C6-Cl7 -61°; C5-C6-C8-O9 -66° | 1.94 |

**O=CCOC(=O)/C=C/B(O)O**

| conformer | shape | energy above the lowest (kcal/mol) |
| --- | --- | --- |
| 1 | O1-C2-C3-O4 -177°; C2-C3-O4-C5 68°; C3-O4-C5-O6 -1°; O4-C5-C7-C8 178°; C7-C8-B9-O10 -1° | 0.00 |
| 2 | O1-C2-C3-O4 -178°; C2-C3-O4-C5 70°; C3-O4-C5-O6 -2°; O4-C5-C7-C8 0°; C7-C8-B9-O10 -10° | 1.24 |
| 3 | O1-C2-C3-O4 -173°; C2-C3-O4-C5 -178°; C3-O4-C5-O6 0°; O4-C5-C7-C8 177°; C7-C8-B9-O10 -17° | 1.81 |

**O=CCOC(=O)/C=C\B(O)O**

| conformer | shape | energy above the lowest (kcal/mol) |
| --- | --- | --- |
| 1 | O1-C2-C3-O4 0°; C2-C3-O4-C5 74°; C3-O4-C5-O6 5°; O4-C5-C7-C8 -179°; C7-C8-B9-O10 180°; hydrogen bond O11-H···O6 1.74 Å | 0.00 |
| 2 | O1-C2-C3-O4 178°; C2-C3-O4-C5 -70°; C3-O4-C5-O6 2°; O4-C5-C7-C8 -179°; C7-C8-B9-O10 0°; hydrogen bond O10-H···O6 1.76 Å | 4.04 |
| 3 | O1-C2-C3-O4 169°; C2-C3-O4-C5 174°; C3-O4-C5-O6 -2°; O4-C5-C7-C8 -4°; C7-C8-B9-O10 91° | 6.48 |
| 4 | O1-C2-C3-O4 -174°; C2-C3-O4-C5 67°; C3-O4-C5-O6 -1°; O4-C5-C7-C8 179°; C7-C8-B9-O10 94° | 7.24 |

**C=CO[C@@H](S)/C=C/C#N**

| conformer | shape | energy above the lowest (kcal/mol) |
| --- | --- | --- |
| 1 | C1-C2-O3-C4 -3°; C2-O3-C4-S5 76°; O3-C4-S5-H14 77°; O3-C4-C6-C7 -4° | 0.00 |
| 2 | C1-C2-O3-C4 3°; C2-O3-C4-S5 80°; O3-C4-S5-H14 -72°; O3-C4-C6-C7 -4° | 0.79 |
| 3 | C1-C2-O3-C4 170°; C2-O3-C4-S5 68°; O3-C4-S5-H14 69°; O3-C4-C6-C7 -5° | 0.82 |
| 4 | C1-C2-O3-C4 -2°; C2-O3-C4-S5 76°; O3-C4-S5-H14 73°; O3-C4-C6-C7 128° | 1.69 |
| 5 | C1-C2-O3-C4 169°; C2-O3-C4-S5 68°; O3-C4-S5-H14 63°; O3-C4-C6-C7 128° | 2.59 |

**CS[C@@H]1C[N@]1NC(C)=O**

| conformer | shape | energy above the lowest (kcal/mol) |
| --- | --- | --- |
| 1 | C1-S2-C3-C4 148°; C4-N5-N6-C7 172°; N5-N6-C7-C8 -22° | 0.00 |
| 2 | C1-S2-C3-C4 149°; C4-N5-N6-C7 170°; N5-N6-C7-C8 -21° | 0.00 |
| 3 | C1-S2-C3-C4 163°; C4-N5-N6-C7 -151°; N5-N6-C7-C8 175° | 1.88 |
| 4 | C1-S2-C3-C4 159°; C4-N5-N6-C7 79°; N5-N6-C7-C8 -176° | 2.80 |
| 5 | C1-S2-C3-C4 -67°; C4-N5-N6-C7 166°; N5-N6-C7-C8 -16° | 3.66 |

**CCN(C)c1ccc(F)c(OC[C@@H]2CCC[C@]2(CN)C(C)C)c1**

| conformer | shape | energy above the lowest (kcal/mol) |
| --- | --- | --- |
| 1 | C1-C2-N3-C4 -77°; C2-N3-C5-C6 -157°; C8-C10-O11-C12 174°; C10-O11-C12-C13 -77°; O11-C12-C13-C14 -56° | 0.00 |
| 2 | C1-C2-N3-C4 84°; C2-N3-C5-C6 -134°; C8-C10-O11-C12 -179°; C10-O11-C12-C13 -179°; O11-C12-C13-C14 57° | 2.11 |
| 3 | C1-C2-N3-C4 78°; C2-N3-C5-C6 164°; C8-C10-O11-C12 179°; C10-O11-C12-C13 -77°; O11-C12-C13-C14 -55° | 2.46 |
| 4 | C1-C2-N3-C4 -77°; C2-N3-C5-C6 -158°; C8-C10-O11-C12 178°; C10-O11-C12-C13 -177°; O11-C12-C13-C14 57° | 2.52 |
| 5 | C1-C2-N3-C4 -78°; C2-N3-C5-C6 -157°; C8-C10-O11-C12 177°; C10-O11-C12-C13 -177°; O11-C12-C13-C14 -64° | 4.48 |